## Calculated reaction thermochemistry (gas phase, 298.15 K, machine-learned potential, ±3 kJ/mol)

reaction: ΔH (kJ/mol), ΔG (kJ/mol)
- O=C(C[SiH3])C(=O)CC1CCC1 + O = O=C(C[SiH3])C(O)(O)CC1CCC1: -30, 19